Bonds broken and formed (computed, gas phase, 298.15 K, bond dissociation enthalpies in kJ/mol, ±2 kJ/mol)

N#CCC(=O)OC(=O)CC=O + Cl (hydrogen chloride) -> N#CCCl + O=CCC(=O)OC=O
Broken: C-C in N#CCC(=O)OC(=O)CC=O 337.0, Cl-H in Cl (hydrogen chloride) 431.1
Formed: C-Cl in N#CCCl 297.3, C-H in O=CCC(=O)OC=O 411.2
ΔH = 768.1 - 708.5 = 59.6 kJ/mol